# Bond strengths (computed, gas phase, 298.15 K, ±0.5 kcal/mol)

## c1cc2c(s1)NCN2

bond: radicals formed | bond dissociation enthalpy (kcal/mol)
- C-H: [c]1cc2c(s1)NCN2 + hydrogen atom, [H] | 114.3
- C-H: [c]1csc2c1NCN2 + hydrogen atom, [H] | 115.6
- N-H: c1cc2c(s1)[N]CN2 + hydrogen atom, [H] | 66.1
- C-H: [CH]1Nc2ccsc2N1 + hydrogen atom, [H] | 85.0
- N-H: c1cc2c(s1)NC[N]2 + hydrogen atom, [H] | 71.4

## c1cc2c(s1)SCC2

- C-H: [c]1cc2c(s1)SCC2 + hydrogen atom, [H] | 117.4
- C-H: [c]1csc2c1CCS2 + hydrogen atom, [H] | 115.0
- C-H: [CH]1Cc2ccsc2S1 + hydrogen atom, [H] | 90.8
- C-H: [CH]1CSc2sccc21 + hydrogen atom, [H] | 85.2

## c1cc2c3c(ncc2cn1)OCCC3

- C-H: [c]1cc2c3c(ncc2cn1)OCCC3 + hydrogen atom, [H] | 108.6
- C-H: [c]1cncc2cnc3c(c12)CCCO3 + hydrogen atom, [H] | 113.2
- C-H: [c]1nc2c(c3ccncc13)CCCO2 + hydrogen atom, [H] | 106.6
- C-H: [c]1nccc2c3c(ncc12)OCCC3 + hydrogen atom, [H] | 106.3
- C-H: [CH]1CCc2c(ncc3cnccc23)O1 + hydrogen atom, [H] | 95.9
- C-H: [CH]1COc2ncc3cnccc3c2C1 + hydrogen atom, [H] | 100.3
- C-H: [CH]1CCOc2ncc3cnccc3c21 + hydrogen atom, [H] | 85.0

## c1cc2c[nH]nc2cn1

- C-H: [c]1cc2c[nH]nc2cn1 + hydrogen atom, [H] | 109.3
- C-H: [c]1cncc2n[nH]cc12 + hydrogen atom, [H] | 113.1
- C-H: [c]1[nH]nc2cnccc12 + hydrogen atom, [H] | 120.3
- N-H: C1=c2ccncc2=N[N]1 + hydrogen atom, [H] | 96.2
- C-H: [c]1nccc2c[nH]nc12 + hydrogen atom, [H] | 106.2